**Reaction energies, computed (gas phase, 298.15 K, ±3 kJ/mol)**

reaction: type, heat of reaction (kJ/mol)
- C#CN1CCC(CC)C1 + ClCl (chlorine) ⇌ C#CN1CC(CC)CC1Cl + Cl (hydrogen chloride): chlorination of a saturated carbon, -144
- C#CN1CCC(CN)C1 + ClCl (chlorine) ⇌ C#CN1CCC(C(N)Cl)C1 + Cl (hydrogen chloride): chlorination of a saturated carbon, -152